**Computed heats of reaction (isolated molecules, 298.15 K, machine-learned potential, ±3 kJ/mol)**

| reaction | reaction enthalpy (kJ/mol) | ΔG (kJ/mol) |
| --- | --- | --- |
| C#CC(=O)CCC=O + C#N ⇌ C#CC(O)(C#N)CCC=O | -33 | 17 |
| C#CC(=O)CCC=O + CN ⇌ C#CC(CCC=O)=NC + O | -24 | -19 |
| C#CCC(=O)CCC=O + O ⇌ C#CCC(=O)CCC(O)O | -31 | 19 |
| C#CCC(=O)CCC=O + OO ⇌ C#CCC(=O)CCC(=O)O + O | -370 | -365 |
| C=C(C)C(=O)CCC=O + NO ⇌ C=C(C)C(=O)CCC=NO + O | -49 | -42 |
| C=C(C)C(=O)CCC=O + CN ⇌ C=C(C)C(CCC=O)=NC + O | 5 | 10 |